Computed reaction enthalpies from bond strengths (isolated molecules, 298.15 K, bond dissociation enthalpies in kcal/mol, ±0.5 kcal/mol)

Nc1c(Br)cccc1[N+](=O)[O-] + hydrogen sulfide, S -> NS + O=[N+]([O-])c1cccc(Br)c1; broken N-C in Nc1c(Br)cccc1[N+](=O)[O-] 111.6, S-H in hydrogen sulfide, S 90.9; formed N-S in NS 66.6, C-H in O=[N+]([O-])c1cccc(Br)c1 116.9; ΔH 202.5 - 183.5 = 19.0 kcal/mol